Computed electron affinities of radicals (gas phase, 298.15 K, ±0.6 kcal/mol)

radical: anion; electron affinity (kcal/mol)
CSc1cccc2ccc(C([NH])=O)cc12: CSc1cccc2ccc(C([NH-])=O)cc12; 73.9